Distorted molecules, computed positions (Å) and forces (eV/Å, ±0.009). Atoms in the order of the SMILES, hydrogens last

C=CCCBCCl

Energy above the relaxed shape: 2.488 eV

17
positions, forces
C 1.393 -2.168 0.836 6.843 -4.983 -3.467
C 0.332 -1.595 0.930 -4.588 6.978 10.623
C -0.872 -1.192 0.382 -2.370 -0.205 -3.310
C -0.998 0.299 0.054 0.224 0.009 0.080
B 0.090 0.892 -0.881 0.018 0.030 -0.007
C 0.259 2.421 -1.156 -0.029 -0.007 -0.005
Cl -0.922 3.501 -0.350 0.005 -0.012 0.001
H 1.430 -2.621 -0.147 1.014 -0.722 -0.477
H 2.245 -2.313 1.484 -0.422 0.283 0.167
H 0.333 -1.017 2.218 -0.108 -1.221 -2.949
H -0.804 -1.772 -0.540 -1.063 0.128 -0.954
H -1.767 -1.531 0.911 0.396 -0.128 0.192
H -1.069 0.900 0.967 0.051 -0.045 0.060
H -1.951 0.506 -0.456 0.016 -0.104 0.035
H 0.846 0.187 -1.483 0.003 0.003 0.009
H 1.253 2.741 -0.838 0.008 -0.007 0.002
H 0.202 2.629 -2.225 0.002 0.001 0.002

Bond to hydrogen, length, relaxed length, force on H away from its neighbour:
C1–H8 1.083 1.083 0.770
C1–H9 1.080 1.080 -0.271
C2–H10 1.412 1.086 -3.190
C3–H11 1.091 1.091 0.672
C3–H12 1.094 1.094 -0.192
C4–H13 1.095 1.095 0.022
C4–H14 1.101 1.101 -0.050
B5–H15 1.196 1.196 -0.004
C6–H16 1.092 1.092 0.006
C6–H17 1.091 1.091 -0.002

Cc1ccc(CC[C@@H](C)Br)cc1

Energy above the relaxed shape: 4.941 eV

27
positions, forces
C -3.192 -1.900 -2.018 1.632 -1.352 -1.690
C -1.775 -1.526 -1.684 -1.585 4.507 -0.630
C -1.232 -0.218 -1.942 -1.489 1.110 -3.383
C -0.019 0.289 -1.479 -3.558 -6.051 0.600
C 0.660 -0.623 -0.648 4.446 6.281 0.671
C 1.981 -0.011 -0.032 0.551 -2.787 -2.465
C 1.829 0.544 1.293 3.136 5.263 1.450
C 0.931 1.773 1.432 -3.004 -0.836 -5.702
C 0.583 2.360 2.629 2.996 0.314 11.092
Br 1.634 3.282 0.355 0.073 -0.178 -0.459
C 0.130 -1.672 -0.126 -3.885 -4.196 0.114
C -1.148 -2.083 -0.705 3.496 -5.917 6.122
H -3.792 -1.073 -2.338 -0.083 0.447 -0.424
H -3.016 -2.646 -2.885 -1.326 0.768 1.496
H -3.622 -2.271 -1.096 -0.282 -0.715 -0.324
H -1.873 0.298 -2.754 1.329 -0.143 1.434
H 0.491 1.026 -1.874 1.858 4.045 -1.687
H 2.710 -0.872 0.025 -0.547 0.843 0.067
H 2.462 0.717 -0.689 -0.355 -0.078 -0.156
H 1.444 -0.097 1.968 -0.912 -2.536 2.398
H 2.915 0.995 1.678 -2.504 -1.505 -0.682
H -0.146 1.544 0.960 2.318 0.223 0.164
H 1.754 2.547 3.345 -2.850 0.024 -2.130
H 0.298 1.576 3.495 -0.083 1.026 -2.213
H 0.007 3.273 2.973 0.554 -0.992 -1.827
H 0.526 -2.307 0.667 0.216 0.364 -0.297
H -1.445 -3.097 -0.159 -0.145 2.071 -1.536

Bond to hydrogen, length, relaxed length, force on H away from its neighbour:
C1–H13 1.071 1.088 0.519
C1–H14 1.157 1.091 -1.818
C1–H15 1.083 1.088 0.081
C3–H16 1.156 1.083 -1.808
C4–H17 0.979 1.082 4.692
C6–H18 1.130 1.091 -0.992
C6–H19 1.092 1.090 -0.114
C7–H20 1.007 1.095 3.569
C7–H21 1.237 1.093 -2.958
C8–H22 1.198 1.088 -2.191
C9–H23 1.385 1.089 -3.507
C9–H24 1.202 1.092 -2.243
C9–H25 1.133 1.086 -1.636
C11–H26 1.090 1.084 -0.350
C12–H27 1.189 1.083 -2.435